## Calculated deprotonation enthalpies (isolated molecules, 298.15 K, from a machine-learned potential, ±2 kJ/mol)

### COC(=O)c1cc2cccc(O)c2[nH]1

ion formed: atom, deprotonation enthalpy (kJ/mol)
COC(=O)c1cc2cccc(O)c2[n-]1: N, 1412
COC(=O)c1cc2cccc([O-])c2[nH]1: O, 1423

### CC(=O)Nc1cnc(C=O)cn1

CC(=O)[N-]c1cnc(C=O)cn1: N, 1404
[CH2-]C(=O)Nc1cnc(C=O)cn1: C, 1470

### O=C(CCc1ccccc1)Nc1cccc(F)c1

O=C(CCc1ccccc1)[N-]c1cccc(F)c1: N, 1437
O=C([CH-]Cc1ccccc1)Nc1cccc(F)c1: C, 1505